Electron affinities of radicals (computed, isolated molecules, 298.15 K, ±0.4 kcal/mol)

radical         anion            electron affinity (kcal/mol)
[NH]C(=O)C=C=O  [NH-]C(=O)C=C=O  69.4